# Calculated geometry (gas phase, Å, at the energy minimum)

29
C9H15N5
N 3.7285 2.7211 3.1563
N 2.3212 1.0888 2.7454
H -2.6687 -1.0410 1.0162
H -2.7275 -2.7399 -0.6344
H 1.7805 0.2435 2.7917
H 0.1244 -1.1169 -3.3552
N 1.3956 1.9496 0.6433
C 0.4605 -0.2242 -1.4413
C 3.2624 1.5766 3.5908
H -0.5042 -2.7515 -1.5802
C -1.8711 -0.9899 0.2736
H 1.3171 0.2544 -1.9177
H -1.1753 -0.0627 -2.8565
H -2.2998 0.8258 -0.7862
C -0.4752 -0.8207 -2.4937
C 2.2442 2.0208 1.7576
H -0.9957 -1.4568 0.7328
C -0.1811 0.8147 -0.5194
H -1.6940 -2.5539 -2.8474
N 3.0736 3.0064 1.9778
H -3.1392 -1.2367 -1.4288
H -1.7770 1.0917 0.8556
N 0.6947 0.9164 0.6536
C -1.2337 -2.0496 -1.9954
C -1.5904 0.4819 -0.0303
H 3.5733 1.0802 4.4924
H -0.1911 1.7870 -1.0167
C -2.3160 -1.7810 -0.9557
H 0.8639 -1.0341 -0.8278

Structure: c1nnc(/N=N/C2CCCCCC2)[nH]1

35
C11H17N5OS
H -0.7744 -1.8379 -1.2800
C -0.5590 -1.9787 2.9372
C 1.5324 -0.5142 -1.4859
H 1.7072 -1.5925 -1.5369
H 2.1105 2.0701 -2.0137
N -3.9596 0.6976 -1.2806
N -0.6046 -0.5359 2.9727
H 3.5618 0.0305 -1.8958
H 1.9372 1.6736 1.0099
H -1.5598 -2.3875 2.8372
H -5.0357 -0.9382 -2.0973
H 1.4314 -0.4058 1.2992
H 1.2067 -0.1987 -2.4796
H 3.4170 2.2970 -0.8627
N -0.8173 -0.8343 -1.1885
C -2.0811 -0.3605 -1.2462
C 2.5072 1.7273 -1.0533
C -0.6666 -0.1603 1.5736
H -0.0694 -2.3899 3.8131
C 0.1711 1.2365 -0.1239
C 1.4996 1.9778 0.0572
H -0.4283 1.7453 -0.8774
C 2.8072 0.2373 -1.1365
H 0.2478 -0.1607 3.3751
C -4.1315 -0.4832 -1.7393
H -1.5893 -0.6202 1.1997
S 0.3911 -2.5436 1.3754
H 1.2688 3.0387 0.1577
H 3.2147 -0.1097 -0.1832
C 0.5152 -0.8242 0.8796
C 0.3646 -0.2597 -0.5306
H -1.4752 1.6158 1.0394
O -2.9918 -1.2318 -1.7549
N -0.5525 1.2262 1.1814
N -2.5955 0.7937 -0.9423

Structure: c1nnc(N[C@@]23CCCC[C@@H]2N[C@@H]2NCS[C@H]23)o1

35
C11H17N5OS
H -3.0832 -1.2405 2.2815
C -0.9629 -1.6088 2.0574
H 0.0434 0.3691 -3.5007
H -0.5687 -1.7549 -1.6556
H 1.6138 0.1013 1.9017
C -2.2045 0.3161 1.0810
H -1.9657 0.9294 1.9531
H -0.1824 -2.2495 0.1744
N 1.2072 2.7292 0.1087
H -1.0285 -2.6320 2.4286
N 1.0140 0.6422 1.3004
C -1.1288 0.5560 0.0342
H 3.5004 4.1445 1.8487
H -2.6045 -1.7745 0.6812
S 2.1259 -1.1586 -1.7402
C 0.0883 -1.5418 0.9560
H -2.3933 -0.3874 -1.3247
C 0.7730 -0.1726 -1.0881
C 1.5218 1.8717 1.0273
N 2.0316 3.8473 0.3460
H -3.1559 0.6861 0.6926
C 2.7479 3.5520 1.3636
N -1.5185 0.1170 -1.3330
C 0.2393 -0.1471 0.3413
H 1.7504 -0.9796 -4.1904
H -0.9227 1.6251 -0.0101
H 0.9241 0.8682 -1.3814
H 0.9528 -2.4019 -3.4772
H 1.0672 -1.8684 1.3165
C -2.3082 -1.1380 1.5216
O 2.4932 2.3095 1.8671
N -0.1008 -0.6070 -3.2636
H -0.6727 -0.9784 2.9020
C -0.4375 -0.6849 -1.8542
C 1.1446 -1.3388 -3.3655

Structure: c1nnc(N[C@@]23CCCC[C@@H]2N[C@H]2NCS[C@@H]23)o1